Computed enthalpies of homolysis (isolated molecules, 298.15 K, some bonds left out, machine-learned potential, ±0.5 kcal/mol):

NCC=CO

bond	radicals formed	enthalpy of homolysis (kcal/mol)
C-N	[NH2] (amino radical) + [CH2]C=CO	73.7
C-H	N[CH]C=CO + [H] (hydrogen atom)	82.0
O-H	NCC=C[O] + [H] (hydrogen atom)	87.1
C-C	[CH2]N + [CH]=CO	99.0
N-H	[NH]CC=CO + [H] (hydrogen atom)	100.1
C-H	NCC=[C]O + [H] (hydrogen atom)	110.0
C-O	[CH]=CCN + [OH] (hydroxyl radical)	113.6
C-H	NC[C]=CO + [H] (hydrogen atom)	113.7

NCC1CC1N

bond	radicals formed	enthalpy of homolysis (kcal/mol)
C-N	[NH2] (amino radical) + [CH2]C1CC1N	82.6
C-H	N[CH]C1CC1N + [H] (hydrogen atom)	91.1
C-C	[CH2]N + NC1[CH]C1	91.9
C-N	NCC1[CH]C1 + [NH2] (amino radical)	95.6
N-H	[NH]C1CC1CN + [H] (hydrogen atom)	95.8
C-H	NCC1C[C]1N + [H] (hydrogen atom)	99.0
N-H	[NH]CC1CC1N + [H] (hydrogen atom)	99.8
C-H	NC[C]1CC1N + [H] (hydrogen atom)	106.2
C-H	NCC1[CH]C1N + [H] (hydrogen atom)	109.3

NCNNc1cnno1

bond	radicals formed	enthalpy of homolysis (kcal/mol)
N-N	[NH]CN + [NH]c1cnno1	53.2
C-N	[CH2]N + [NH]Nc1cnno1	66.2
N-H	NCN[N]c1cnno1 + [H] (hydrogen atom)	74.1
N-H	NC[N]Nc1cnno1 + [H] (hydrogen atom)	81.2
C-N	[NH2] (amino radical) + [CH2]NNc1cnno1	85.3
C-H	N[CH]NNc1cnno1 + [H] (hydrogen atom)	94.5
N-H	[NH]CNNc1cnno1 + [H] (hydrogen atom)	100.9
C-H	NCNNc1[c]nno1 + [H] (hydrogen atom)	122.6

N#CCC=CC=CN

bond	radicals formed	enthalpy of homolysis (kcal/mol)
C-H	N#C[CH]C=CC=CN + [H] (hydrogen atom)	74.1
N-H	N#CCC=CC=C[NH] + [H] (hydrogen atom)	83.5
C-C	[CH2]C#N + [CH]=CC=CN	95.4
C-C	[C]#N + [CH2]C=CC=CN	99.7
C-H	N#CCC=[C]C=CN + [H] (hydrogen atom)	99.9
C-N	[CH]=CC=CCC#N + [NH2] (amino radical)	104.2
C-H	N#CCC=C[C]=CN + [H] (hydrogen atom)	106.4
C-H	N#CCC=CC=[C]N + [H] (hydrogen atom)	108.0
C-H	N#CC[C]=CC=CN + [H] (hydrogen atom)	111.2
C-C	[CH]=CCC#N + [CH]=CN	120.0

OCCCCCF

bond	radicals formed	enthalpy of homolysis (kcal/mol)
C-C	[CH2]O + [CH2]CCCF	86.0
C-C	[CH2]CO + [CH2]CCF	89.1
C-C	[CH2]CCO + [CH2]CF	89.9
C-C	[CH2]CCCO + [CH2]F	91.9
C-H	O[CH]CCCCF + [H] (hydrogen atom)	93.7
C-O	[OH] (hydroxyl radical) + [CH2]CCCCF	93.9
C-H	OCC[CH]CCF + [H] (hydrogen atom)	98.0
C-H	OC[CH]CCCF + [H] (hydrogen atom)	99.3
C-H	OCCCC[CH]F + [H] (hydrogen atom)	99.4
C-H	OCCC[CH]CF + [H] (hydrogen atom)	99.8
O-H	[O]CCCCCF + [H] (hydrogen atom)	104.2
C-F	[CH2]CCCCO + [F] (fluorine atom)	113.1

CC(C)(CO)[N+](=O)[O-]

bond	radicals formed	enthalpy of homolysis (kcal/mol)
C-N	C[C](C)CO + O=[N+][O-]	63.7
C-C	C[C](C)[N+](=O)[O-] + [CH2]O	82.3
C-C	[CH3] (methyl radical) + C[C](CO)[N+](=O)[O-]	86.9
C-H	CC(C)([CH]O)[N+](=O)[O-] + [H] (hydrogen atom)	94.8
C-O	[CH2]C(C)(C)[N+](=O)[O-] + [OH] (hydroxyl radical)	96.9
C-H	[CH2]C(C)(CO)[N+](=O)[O-] + [H] (hydrogen atom)	102.8
O-H	CC(C)(C[O])[N+](=O)[O-] + [H] (hydrogen atom)	107.4

ONCC1CCCC1

bond	radicals formed	enthalpy of homolysis (kcal/mol)
N-O	[OH] (hydroxyl radical) + [NH]CC1CCCC1	62.8
C-N	[NH]O + [CH2]C1CCCC1	69.8
O-H	[O]NCC1CCCC1 + [H] (hydrogen atom)	74.8
N-H	O[N]CC1CCCC1 + [H] (hydrogen atom)	80.6
C-C	[CH2]NO + [CH]1CCCC1	81.4
C-H	ON[CH]C1CCCC1 + [H] (hydrogen atom)	94.9
C-H	ONC[C]1CCCC1 + [H] (hydrogen atom)	95.2
C-H	ONCC1C[CH]CC1 + [H] (hydrogen atom)	96.1
C-H	ONCC1[CH]CCC1 + [H] (hydrogen atom)	96.3

OC1C=CC2=CC=CC21

bond	radicals formed	enthalpy of homolysis (kcal/mol)
C-H	OC1C=CC2=CC=C[C]21 + [H] (hydrogen atom)	75.0
C-O	[OH] (hydroxyl radical) + [CH]1C=CC2=CC=CC12	76.2
C-H	O[C]1C=CC2=CC=CC12 + [H] (hydrogen atom)	77.5
O-H	[O]C1C=CC2=CC=CC21 + [H] (hydrogen atom)	105.5
C-H	OC1C=[C]C2=CC=CC21 + [H] (hydrogen atom)	114.0
C-H	OC1[C]=CC2=CC=CC21 + [H] (hydrogen atom)	114.6
C-H	OC1C=CC2=C[C]=CC21 + [H] (hydrogen atom)	114.7
C-H	OC1C=CC2=[C]C=CC21 + [H] (hydrogen atom)	115.4
C-H	OC1C=CC2=CC=[C]C21 + [H] (hydrogen atom)	115.8